Conformers, computed (gas phase, atoms numbered as in the SMILES, hydrogens last, ±0.1 kcal/mol)

**CC(=O)/C=C/[C@H]1C[C@H]1Oc1ccccc1**

conformer	shape	relative energy (kcal/mol)
1	C1-C2-C4-C5 -2°; C4-C5-C6-C7 144°; C7-C8-O9-C10 150°; C8-O9-C10-C11 179°	0.00
2	C1-C2-C4-C5 1°; C4-C5-C6-C7 144°; C7-C8-O9-C10 -82°; C8-O9-C10-C11 1°	1.25

**CC(=O)/C=C/[C@H]1C[C@@H]1Oc1ccccc1**

conformer	shape	relative energy (kcal/mol)
1	C1-C2-C4-C5 180°; C4-C5-C6-C7 151°; C7-C8-O9-C10 -151°; C8-O9-C10-C11 4°	0.00
2	C1-C2-C4-C5 1°; C4-C5-C6-C7 152°; C7-C8-O9-C10 -151°; C8-O9-C10-C11 5°	0.08
3	C1-C2-C4-C5 1°; C4-C5-C6-C7 -76°; C7-C8-O9-C10 84°; C8-O9-C10-C11 -2°	2.33

**CC(=O)/C=C\[C@H]1C[C@H]1Oc1ccccc1**

conformer	shape	relative energy (kcal/mol)
1	C1-C2-C4-C5 -172°; C4-C5-C6-C7 165°; C7-C8-O9-C10 152°; C8-O9-C10-C11 -6°	0.00
2	C1-C2-C4-C5 -177°; C4-C5-C6-C7 155°; C7-C8-O9-C10 150°; C8-O9-C10-C11 -3°	0.05
3	C1-C2-C4-C5 178°; C4-C5-C6-C7 140°; C7-C8-O9-C10 -82°; C8-O9-C10-C11 2°	1.36

**NC(=O)c1cccc(OCC=O)c1**

conformer	shape	relative energy (kcal/mol)
1	H14-N1-C2-O3 9°; N1-C2-C4-C5 -16°; C7-C8-O9-C10 -179°; C8-O9-C10-C11 179°; O9-C10-C11-O12 177°	0.00
2	H14-N1-C2-O3 -160°; N1-C2-C4-C5 -161°; C7-C8-O9-C10 177°; C8-O9-C10-C11 -68°; O9-C10-C11-O12 152°	0.35
3	H14-N1-C2-O3 -160°; N1-C2-C4-C5 19°; C7-C8-O9-C10 178°; C8-O9-C10-C11 76°; O9-C10-C11-O12 -1°	0.64
4	H14-N1-C2-O3 160°; N1-C2-C4-C5 -19°; C7-C8-O9-C10 1°; C8-O9-C10-C11 179°; O9-C10-C11-O12 -178°	0.76
5	H14-N1-C2-O3 -161°; N1-C2-C4-C5 15°; C7-C8-O9-C10 176°; C8-O9-C10-C11 -73°; O9-C10-C11-O12 0°	0.98

**N#Cc1ccccc1CN**

conformer	shape	relative energy (kcal/mol)
1	C7-C8-C9-N10 -107°; C8-C9-N10-H17 51°	0.00
2	C7-C8-C9-N10 -91°; C8-C9-N10-H17 178°	0.80
3	C7-C8-C9-N10 0°; C8-C9-N10-H17 -60°	1.01

**CP(C)[C@]12CCS[C@H]1NCO2**

conformer	shape	relative energy (kcal/mol)
1	C1-P2-C4-C5 -71°	0.00
2	C1-P2-C4-C5 45°	0.37
3	C1-P2-C4-C5 -170°	0.72
4	C1-P2-C4-C5 -73°	1.67
5	C1-P2-C4-C5 49°	3.48